# Deprotonation enthalpies, calculated (isolated molecules, 298.15 K, ±0.02 eV)

## CCc1cccc(C(C)C2CC(NO)C2)c1

ion formed: atom | deprotonation enthalpy (eV)
CCc1cccc(C(C)C2CC(N[O-])C2)c1: O | 16.037
CCc1cccc(C(C)C2CC([N-]O)C2)c1: N | 16.604

## Nc1coc(CO)n1

[NH-]c1coc(CO)n1: N | 15.829
Nc1coc(C[O-])n1: O | 16.063